**Calculated reaction energies (isolated molecules, 298.15 K, ±0.6 kcal/mol)**

reaction: ΔH (kcal/mol) | ΔG (kcal/mol)
- N#CCC1CCC=CC1CO → N#CCC1CCC=CC1C=O + [H][H] (hydrogen): 17.2 | 8.4
- N#CCC1CCC=CC1CO + BrBr (bromine) → N#CCC1CCC(Br)C(Br)C1CO: -29.3 | -17.3
- N#CCC1CCC=CC1S + O (water) → NC(=O)CC1CCC=CC1S: -16.8 | -5.6
- N#CCC1CCC=CC1S + Cl (hydrogen chloride) → N#CCC1CCC(Cl)CC1S: -15.3 | -4.3
- N#Cc1ccc(C2C=CCCC2CF)cc1 + ClCl (chlorine) → N#Cc1ccc(C2C=CCCC2CF)cc1Cl + Cl (hydrogen chloride): -27.5 | -26.7
- N#Cc1ccc(C2C=CCCC2CF)cc1 + ClCl (chlorine) → N#Cc1ccc(C2C=CCCC2CF)c(Cl)c1 + Cl (hydrogen chloride): -27.6 | -26.8
- N#Cc1ccc(C2CCC=CC2CO)cc1 + ClCl (chlorine) → N#Cc1ccc(C2CCC=CC2(Cl)CO)cc1 + Cl (hydrogen chloride): -31.3 | -30.0
- N#Cc1ccc(C2CCC=CC2CO)cc1 + Br (hydrogen bromide) → N#Cc1ccc(C2CCC(Br)CC2CO)cc1: -17.7 | -6.5
- NC(=O)C1C=CCCC1 + BrBr (bromine) → NC(=O)C1CCCC(Br)C1Br: -29.9 | -17.8
- NC(=O)C1C=CCCC1 + Cl (hydrogen chloride) → NC(=O)C1CCCCC1Cl: -16.5 | -5.4
- NC(=O)C1CC=CCC1 + [H][H] (hydrogen) → NC(=O)C1CCCCC1 (carbamoylcyclohexane): -28.2 | -19.2
- NC(=O)C1CC=CCC1 + Br (hydrogen bromide) → NC(=O)C1CCC(Br)CC1: -18.2 | -7.1